## Computed bonds broken and formed (gas phase, 298.15 K, bond dissociation enthalpies in kJ/mol, ±1.8 kJ/mol)

CCOCC=O + hydrogen sulfide, S -> CCS + O=CCO; broken C-O in CCOCC=O 360.9, S-H in hydrogen sulfide, S 380.5; formed C-S in CCS 310.7, O-H in O=CCO 454.2; ΔH 741.4 - 764.9 = -23.5 kJ/mol

CCOCCN + methane, C -> CCOCC(C)N + hydrogen, [H][H]; broken C-H in CCOCCN 385.7, C-H in methane, C 438.0; formed C-C in CCOCC(C)N 350.1, H-H in hydrogen, [H][H] 435.4; ΔH 823.7 - 785.5 = 38.2 kJ/mol

CCOCCO + methane, C -> CCOCCOC + hydrogen, [H][H]; broken O-H in CCOCCO 447.8, C-H in methane, C 438.0; formed O-C in CCOCCOC 348.5, H-H in hydrogen, [H][H] 435.4; ΔH 885.8 - 783.9 = 101.9 kJ/mol